Bond strengths of CC#CCN=C=N, computed (gas phase, 298.15 K, ±0.019 eV)

| bond | radicals formed | bond dissociation enthalpy (eV) |
| --- | --- | --- |
| C-N | [CH2]C#CC + [N]=C=N | 2.661 |
| C-H | CC#C[CH]N=C=N + hydrogen atom ([H]) | 3.580 |
| N-H | CC#CCN=C=[N] + hydrogen atom ([H]) | 3.853 |
| C-H | [CH2]C#CCN=C=N + hydrogen atom ([H]) | 3.969 |
| C-C | [C]#CC + [CH2]N=C=N | 5.009 |
| C-C | methyl radical ([CH3]) + [C]#CCN=C=N | 5.482 |